# Reaction enthalpies from bond strengths (calculated, gas phase, 298.15 K, bond dissociation enthalpies in kJ/mol, ±1.8 kJ/mol)

NCCC1CC1 + N (ammonia) -> NC1CC1 (aminocyclopropane) + CCN (ethylamine); broken C-C in NCCC1CC1 413, N-H in N (ammonia) 449; formed C-N in NC1CC1 (aminocyclopropane) 400, C-H in CCN (ethylamine) 426; ΔH 862 - 826 = 36 kJ/mol